Calculated enthalpies of homolysis (gas phase, 298.15 K, ±0.02 eV)

**NCc1nc(C(F)(F)F)cs1**

| bond | radicals formed | enthalpy of homolysis (eV) |
| --- | --- | --- |
| C-F | NCc1nc([C](F)F)cs1 + fluorine atom, [F] | 5.220 |
| C-H | NCc1nc(C(F)(F)F)[c]s1 + hydrogen atom, [H] | 5.148 |
| C-C | NCc1n[c]cs1 + F[C](F)F | 4.817 |
| N-H | [NH]Cc1nc(C(F)(F)F)cs1 + hydrogen atom, [H] | 4.320 |
| C-C | [CH2]N + FC(F)(F)c1cs[c]n1 | 4.247 |
| C-H | N[CH]c1nc(C(F)(F)F)cs1 + hydrogen atom, [H] | 3.306 |
| C-N | amino radical, [NH2] + [CH2]c1nc(C(F)(F)F)cs1 | 3.187 |

**CP(COCC=C[Si](C)(C)C)c1ccncc1**

| bond | radicals formed | enthalpy of homolysis (eV) |
| --- | --- | --- |
| C-H | CP(COCC=C[Si](C)(C)C)c1[c]cncc1 + hydrogen atom, [H] | 4.870 |
| C-H | CP(COCC=C[Si](C)(C)C)c1c[c]ncc1 + hydrogen atom, [H] | 4.639 |
| C-H | CP(COC[C]=C[Si](C)(C)C)c1ccncc1 + hydrogen atom, [H] | 4.588 |
| C-Si | [CH]=CCOCP(C)c1ccncc1 + C[Si](C)C | 4.520 |
| C-H | CP(COCC=[C][Si](C)(C)C)c1ccncc1 + hydrogen atom, [H] | 4.440 |
| C-H | [CH2][Si](C)(C)C=CCOCP(C)c1ccncc1 + hydrogen atom, [H] | 4.406 |
| C-H | [CH2]P(COCC=C[Si](C)(C)C)c1ccncc1 + hydrogen atom, [H] | 4.270 |
| C-C | [CH2]OCP(C)c1ccncc1 + [CH]=C[Si](C)(C)C | 4.201 |
| C-Si | C[Si](C)C=CCOCP(C)c1ccncc1 + methyl radical, [CH3] | 4.002 |
| C-H | CP([CH]OCC=C[Si](C)(C)C)c1ccncc1 + hydrogen atom, [H] | 3.967 |
| C-P | C[P]COCC=C[Si](C)(C)C + [c]1ccncc1 | 3.811 |
| C-O | [CH2]P(C)c1ccncc1 + C[Si](C)(C)C=CC[O] | 3.540 |
| C-H | CP(CO[CH]C=C[Si](C)(C)C)c1ccncc1 + hydrogen atom, [H] | 3.493 |
| C-P | methyl radical, [CH3] + C[Si](C)(C)C=CCOC[P]c1ccncc1 | 3.218 |
| C-P | C[P]c1ccncc1 + [CH2]OCC=C[Si](C)(C)C | 2.910 |
| C-O | CP(C[O])c1ccncc1 + [CH2]C=C[Si](C)(C)C | 2.845 |

**COc1c(Cl)ncnc1S(C)(=O)=O**

| bond | radicals formed | enthalpy of homolysis (eV) |
| --- | --- | --- |
| C-H | COc1c(Cl)n[c]nc1S(C)(=O)=O + hydrogen atom, [H] | 4.811 |
| C-H | [CH2]S(=O)(=O)c1ncnc(Cl)c1OC + hydrogen atom, [H] | 4.569 |
| C-O | methoxy radical, C[O] + CS(=O)(=O)c1[c]c(Cl)ncn1 | 4.433 |
| C-H | [CH2]Oc1c(Cl)ncnc1S(C)(=O)=O + hydrogen atom, [H] | 4.342 |
| C-Cl | COc1[c]ncnc1S(C)(=O)=O + chlorine atom, [Cl] | 3.845 |
| C-S | COc1c(Cl)ncnc1[S](=O)=O + methyl radical, [CH3] | 3.223 |
| C-S | COc1[c]ncnc1Cl + C[S](=O)=O | 3.031 |
| C-O | methyl radical, [CH3] + CS(=O)(=O)c1ncnc(Cl)c1[O] | 2.956 |

**N#Cc1nccc(S)n1**

| bond | radicals formed | enthalpy of homolysis (eV) |
| --- | --- | --- |
| C-C | [C]#N + Sc1ccn[c]n1 | 5.406 |
| C-H | N#Cc1nc[c]c(S)n1 + hydrogen atom, [H] | 5.006 |
| C-H | N#Cc1n[c]cc(S)n1 + hydrogen atom, [H] | 4.708 |
| S-H | N#Cc1nccc([S])n1 + hydrogen atom, [H] | 3.918 |
| C-S | N#Cc1n[c]ccn1 + sulfanyl radical, [SH] | 3.743 |

**NCC=CC=CCO**

| bond | radicals formed | enthalpy of homolysis (eV) |
| --- | --- | --- |
| C-C | [CH]=CCN + [CH]=CCO | 5.076 |
| C-H | NCC=CC=[C]CO + hydrogen atom, [H] | 4.801 |
| C-H | NC[C]=CC=CCO + hydrogen atom, [H] | 4.717 |
| O-H | NCC=CC=CC[O] + hydrogen atom, [H] | 4.584 |
| C-H | NCC=C[C]=CCO + hydrogen atom, [H] | 4.444 |
| C-H | NCC=[C]C=CCO + hydrogen atom, [H] | 4.415 |
| N-H | [NH]CC=CC=CCO + hydrogen atom, [H] | 4.359 |
| C-C | [CH]=CC=CCN + [CH2]O | 4.275 |
| C-C | [CH2]N + [CH]=CC=CCO | 4.099 |
| C-H | NCC=CC=C[CH]O + hydrogen atom, [H] | 3.271 |
| C-O | [CH2]C=CC=CCN + hydroxyl radical, [OH] | 3.223 |
| C-H | N[CH]C=CC=CCO + hydrogen atom, [H] | 3.150 |
| C-N | amino radical, [NH2] + [CH2]C=CC=CCO | 2.846 |

**O=C(OCC1CC1)c1cccc(CO)c1**

| bond | radicals formed | enthalpy of homolysis (eV) |
| --- | --- | --- |
| C-H | O=C(OCC1CC1)c1[c]ccc(CO)c1 + hydrogen atom, [H] | 4.938 |
| C-H | O=C(OCC1CC1)c1[c]c(CO)ccc1 + hydrogen atom, [H] | 4.929 |
| C-H | O=C(OCC1CC1)c1cc[c]c(CO)c1 + hydrogen atom, [H] | 4.920 |
| C-H | O=C(OCC1CC1)c1c[c]cc(CO)c1 + hydrogen atom, [H] | 4.891 |
| C-H | O=C(OCC1[CH]C1)c1cccc(CO)c1 + hydrogen atom, [H] | 4.725 |
| C-H | O=C(OC[C]1CC1)c1cccc(CO)c1 + hydrogen atom, [H] | 4.654 |
| C-C | O=[C]OCC1CC1 + OCc1c[c]ccc1 | 4.649 |
| O-H | [O]Cc1cccc(C(=O)OCC2CC2)c1 + hydrogen atom, [H] | 4.556 |
| C-O | O=[C]c1cccc(CO)c1 + [O]CC1CC1 | 4.348 |
| C-C | O=C(OCC1CC1)c1c[c]ccc1 + [CH2]O | 4.309 |
| C-C | [CH2]OC(=O)c1cccc(CO)c1 + [CH]1CC1 | 4.281 |
| C-H | O=C(O[CH]C1CC1)c1cccc(CO)c1 + hydrogen atom, [H] | 4.161 |
| C-O | [O]C(=O)c1cccc(CO)c1 + [CH2]C1CC1 | 3.780 |
| C-H | O=C(OCC1CC1)c1cccc([CH]O)c1 + hydrogen atom, [H] | 3.608 |
| C-O | [CH2]c1cccc(C(=O)OCC2CC2)c1 + hydroxyl radical, [OH] | 3.538 |

**CC(=O)OC1CCN(S(C)(=O)=O)CC1**

| bond | radicals formed | enthalpy of homolysis (eV) |
| --- | --- | --- |
| C-H | [CH2]S(=O)(=O)N1CCC(OC(C)=O)CC1 + hydrogen atom, [H] | 4.494 |
| C-H | CC(=O)OC1[CH]CN(S(C)(=O)=O)CC1 + hydrogen atom, [H] | 4.408 |
| C-O | acetyl radical, C[C]=O + CS(=O)(=O)N1CCC([O])CC1 | 4.375 |
| C-H | CC(=O)O[C]1CCN(S(C)(=O)=O)CC1 + hydrogen atom, [H] | 4.323 |
| C-H | [CH2]C(=O)OC1CCN(S(C)(=O)=O)CC1 + hydrogen atom, [H] | 4.279 |
| C-H | CC(=O)OC1C[CH]N(S(C)(=O)=O)CC1 + hydrogen atom, [H] | 4.118 |
| C-C | methyl radical, [CH3] + CS(=O)(=O)N1CCC(O[C]=O)CC1 | 4.079 |
| C-O | CC([O])=O + CS(=O)(=O)N1CC[CH]CC1 | 3.928 |
| C-S | CC(=O)OC1CCN([S](=O)=O)CC1 + methyl radical, [CH3] | 3.193 |
| N-S | CC(=O)OC1CC[N]CC1 + C[S](=O)=O | 3.151 |

**CCC1CCC(Cl)C1**

| bond | radicals formed | enthalpy of homolysis (eV) |
| --- | --- | --- |
| C-H | [CH2]CC1CCC(Cl)C1 + hydrogen atom, [H] | 4.391 |
| C-H | C[CH]C1CCC(Cl)C1 + hydrogen atom, [H] | 4.286 |
| C-H | CCC1[CH]CC(Cl)C1 + hydrogen atom, [H] | 4.203 |
| C-H | CCC1[CH]C(Cl)CC1 + hydrogen atom, [H] | 4.153 |
| C-H | CCC1C[CH]C(Cl)C1 + hydrogen atom, [H] | 4.140 |
| C-H | CC[C]1CCC(Cl)C1 + hydrogen atom, [H] | 4.123 |
| C-H | CCC1CC[C](Cl)C1 + hydrogen atom, [H] | 4.115 |
| C-C | methyl radical, [CH3] + [CH2]C1CCC(Cl)C1 | 3.891 |
| C-C | ethyl radical, [CH2]C + ClC1C[CH]CC1 | 3.710 |
| C-Cl | CCC1C[CH]CC1 + chlorine atom, [Cl] | 3.603 |